Heats of reaction, computed (gas phase, 298.15 K, ±0.03 eV)

reaction	type	ΔH (eV)	Gibbs energy of reaction (eV)
CS(=O)(=O)COS(C)(=O)=O + ClCl -> CS(=O)(=O)OC(Cl)S(C)(=O)=O + Cl	chlorination of a saturated carbon	-1.103	-1.077
CS(=O)(=O)OCB(O)O + N -> NCB(O)O + CS(=O)(=O)O	exchange of methylsulfonyloxy for amino	0.025	-0.056